## Reaction thermochemistry, computed (isolated molecules, 298.15 K, ±2 to 5 kJ/mol)

reaction: type; reaction enthalpy (kJ/mol); ΔG (kJ/mol)
- O=C(NCC(F)(F)F)OCS + O -> NCC(F)(F)F + O=C(O)OCS: hydrolysis of the C(=O)-N bond; 26.8; 21.4
- O=C(NCC(F)(F)F)OCS + C -> CCNC(=O)OCS + FC(F)F: exchange of groups with methane; 27.9; 19.3
- O=C(C(O)c1cccc2onnc12)C1(C(F)F)CCC(CO)CN1 -> C=C1CCC(C(=O)C(O)c2cccc3onnc23)(C(F)F)NC1 + O: loss of water; 48.9; 1.5
- O=C(C(O)c1cccc2onnc12)C1(C(F)F)CCC(CO)CN1 + CN -> CN=C(C(O)c1cccc2onnc12)C1(C(F)F)CCC(CO)CN1 + O: imine formation with methylamine; 24.0; 27.0
- CSc1cccc(C(=O)OCBr)c1 + C -> CSc1cccc(C)c1 + O=COCBr: exchange of groups with methane; 54.6; 37.5
- CSc1cccc(C(=O)OCBr)c1 + ClCl -> CSc1cccc(C(=O)OC(Cl)Br)c1 + Cl: chlorination of a saturated carbon; -106.4; -103.9
- NCCC(N)CCO + ClCl -> NCC(Cl)C(N)CCO + Cl: chlorination of a saturated carbon; -136.4; -129.3
- NCCC(N)CCO + C -> CC(N)CCO + CCN: exchange of groups with methane; 1.1; -6.0
- CC(=O)ON=Cc1ccnnc1CC(C)C + ClCl -> CC(=O)ON=Cc1ccnnc1CC(C)(C)Cl + Cl: chlorination of a saturated carbon; -139.1; -133.1
- CC(=O)ON=Cc1ccnnc1CC(C)C + ClCl -> CC(=O)ON=Cc1c(Cl)cnnc1CC(C)C + Cl: chlorination of the aromatic ring; -114.6; -110.6
- CN(C)c1ccc(Cc2ccccc2)s1 + O[N+](=O)[O-] -> CN(C)c1ccc(Cc2cccc([N+](=O)[O-])c2)s1 + O: nitration of the aromatic ring with nitric acid; -130.5; -123.0
- CN(C)c1ccc(Cc2ccccc2)s1 + ClCl -> CN(C)c1ccc(C(Cl)c2ccccc2)s1 + Cl: chlorination of a saturated carbon; -119.7; -117.9